## Acidities (computed, gas phase, 298.15 K, from a machine-learned potential, ±0.6 kcal/mol)

### NC(Oc1cnc(C(=O)O)cn1)c1nnon1

{"ion_formed": "NC(Oc1cnc(C(=O)[O-])cn1)c1nnon1", "atom": "O", "deprotonation_enthalpy_kcal_per_mol": 333.8}

### CC(=O)Oc1c[nH]c2cc(C)ccc12

{"ion_formed": "CC(=O)Oc1c[n-]c2cc(C)ccc12", "atom": "N", "deprotonation_enthalpy_kcal_per_mol": 343.9}
{"ion_formed": "[CH2-]C(=O)Oc1c[nH]c2cc(C)ccc12", "atom": "C", "deprotonation_enthalpy_kcal_per_mol": 364.8}

### O=CC1CC(C(=O)O)CO1

{"ion_formed": "O=CC1CC(C(=O)[O-])CO1", "atom": "O", "deprotonation_enthalpy_kcal_per_mol": 334.2}
{"ion_formed": "O=C[C-]1CC(C(=O)O)CO1", "atom": "C", "deprotonation_enthalpy_kcal_per_mol": 354.6}
{"ion_formed": "O=CC1C[C-](C(=O)O)CO1", "atom": "C", "deprotonation_enthalpy_kcal_per_mol": 356.6}

### CC(=O)c1ccc2ccc(C#N)nc2c1

{"ion_formed": "[CH2-]C(=O)c1ccc2ccc(C#N)nc2c1", "atom": "C", "deprotonation_enthalpy_kcal_per_mol": 352.4}

### c1c[nH]nn1

{"ion_formed": "c1c[n-]nn1", "atom": "N", "deprotonation_enthalpy_kcal_per_mol": 342.1}

### CC(=O)c1ccc2ccc(C(=O)O)cc2n1

{"ion_formed": "CC(=O)c1ccc2ccc(C(=O)[O-])cc2n1", "atom": "O", "deprotonation_enthalpy_kcal_per_mol": 333.1}
{"ion_formed": "[CH2-]C(=O)c1ccc2ccc(C(=O)O)cc2n1", "atom": "C", "deprotonation_enthalpy_kcal_per_mol": 356.3}

### COC(CO)CC1CCC1

{"ion_formed": "COC(C[O-])CC1CCC1", "atom": "O", "deprotonation_enthalpy_kcal_per_mol": 372.9}

### CCOC1C(Cl)CCCN1CO

{"ion_formed": "CCOC1C(Cl)CCCN1C[O-]", "atom": "O", "deprotonation_enthalpy_kcal_per_mol": 361.6}

### OCCC=Cc1cccc(C(F)(F)F)c1

{"ion_formed": "[O-]CCC=Cc1cccc(C(F)(F)F)c1", "atom": "O", "deprotonation_enthalpy_kcal_per_mol": 363.7}

### CC(=O)COC(=O)CC(C)=O

{"ion_formed": "CC(=O)[CH-]C(=O)OCC(C)=O", "atom": "C", "deprotonation_enthalpy_kcal_per_mol": 335.3}
{"ion_formed": "CC(=O)[CH-]OC(=O)CC(C)=O", "atom": "C", "deprotonation_enthalpy_kcal_per_mol": 353.4}
{"ion_formed": "[CH2-]C(=O)CC(=O)OCC(C)=O", "atom": "C", "deprotonation_enthalpy_kcal_per_mol": 354.0}
{"ion_formed": "[CH2-]C(=O)COC(=O)CC(C)=O", "atom": "C", "deprotonation_enthalpy_kcal_per_mol": 354.7}